## Reaction enthalpies from bond strengths, computed (gas phase, 298.15 K, bond dissociation enthalpies in kJ/mol, ±2 kJ/mol)

(2-hydroxyethyl)cyclobutane (OCCC1CCC1) + chloromethane (CCl) → ethylcyclobutane (CCC1CCC1) + OCCl; broken C-C in (2-hydroxyethyl)cyclobutane (OCCC1CCC1) 358, C-Cl in chloromethane (CCl) 350; formed C-C in ethylcyclobutane (CCC1CCC1) 371, C-Cl in OCCl 348; ΔH 708 - 719 = -11 kJ/mol

OCCCC1CO1 + hydrogen bromide (Br) → BrCCCC1CO1 + water (O); broken C-O in OCCCC1CO1 403, Br-H in hydrogen bromide (Br) 365; formed C-Br in BrCCCC1CO1 300, O-H in water (O) 496; ΔH 768 - 796 = -28 kJ/mol